Distorted molecules: calculated forces (kcal/mol/Å, ±0.2) and positions (Å); atoms in the order of the SMILES, hydrogens last

**O=P(O)(O)Oc1ncccc1Br**

Energy above the relaxed shape: 222.1 kcal/mol

Forces:
O1 -23.9 14.9 -37.9
P2 434.6 53.0 -528.8
O3 -25.1 148.3 -208.1
O4 -391.7 -98.9 774.9
O5 -10.4 -194.1 -74.9
C6 -39.5 59.2 110.8
N7 66.0 -15.5 -47.1
C8 174.3 34.3 -86.3
C9 -235.9 -25.9 83.0
C10 85.2 -195.7 -124.9
C11 107.7 179.2 14.9
Br12 17.9 -20.0 -20.2
H13 -72.9 -55.5 75.7
H14 46.9 56.7 -36.4
H15 -146.8 30.6 100.6
H16 64.0 -3.8 -6.5
H17 -50.3 33.4 11.2

Positions:
O1 2.593 2.792 0.488
P2 1.219 2.254 0.416
O3 0.127 2.724 -0.438
O4 0.703 2.204 1.543
O5 1.359 0.832 -0.077
C6 0.388 -0.210 -0.214
N7 -0.735 0.004 0.702
C8 -1.630 -1.008 0.790
C9 -1.475 -2.097 0.008
C10 -0.580 -2.155 -0.883
C11 0.503 -1.470 -0.846
Br12 2.106 -1.623 -1.717
H13 0.735 3.291 -1.271
H14 0.003 1.467 1.901
H15 -2.386 -0.725 1.267
H16 -2.551 -2.596 -0.009
H17 -0.207 -3.143 -1.420

**CC(=O)C/C=C\[C@@H](C=O)C1CC1**

Energy above the relaxed shape: 8.0 kcal/mol

Forces:
C1 -0.5 -0.3 0.0
C2 -0.1 1.9 0.1
O3 0.5 -0.2 -0.1
C4 27.8 -7.7 -20.9
C5 -142.1 19.3 -9.6
C6 53.6 -2.7 39.0
C7 6.1 0.8 6.2
C8 -0.6 -0.6 2.6
O9 0.8 0.0 -1.8
C10 1.9 0.2 0.1
C11 0.1 -0.2 -0.3
C12 -0.8 -0.4 -0.5
H13 0.1 0.0 0.0
H14 -0.1 0.0 0.2
H15 -0.1 0.1 0.0
H16 -1.6 0.2 4.0
H17 1.9 -0.4 -8.1
H18 55.7 -9.7 -8.5
H19 -3.0 0.0 -3.5
H20 0.0 -0.4 0.0
H21 -0.1 0.2 0.1
H22 0.0 -0.4 -0.3
H23 0.2 0.2 0.2
H24 0.0 0.0 0.1
H25 -0.2 0.2 0.4
H26 0.6 0.2 0.6

Positions:
C1 -0.629 1.035 -3.648
C2 -1.396 1.099 -2.356
O3 -1.929 2.111 -1.962
C4 -1.455 -0.200 -1.560
C5 -1.811 -0.019 -0.169
C6 -1.115 0.003 0.915
C7 0.385 -0.182 0.864
C8 0.989 1.006 0.149
O9 1.483 0.958 -0.953
C10 0.980 -0.302 2.245
C11 1.042 -1.655 2.890
C12 2.305 -0.987 2.415
H13 -0.903 0.147 -4.217
H14 0.432 0.959 -3.406
H15 -0.809 1.931 -4.233
H16 -2.140 -0.860 -2.100
H17 -0.470 -0.668 -1.609
H18 -2.972 0.183 -0.008
H19 -1.546 0.184 1.893
H20 0.645 -1.068 0.281
H21 0.937 1.963 0.699
H22 0.779 0.537 2.901
H23 0.669 -2.491 2.316
H24 0.874 -1.721 3.954
H25 2.776 -1.380 1.526
H26 2.985 -0.605 3.160

**OB(O)CO/C=C/[C@@H]1CO1**

Energy above the relaxed shape: 18.8 kcal/mol

Forces:
O1 19.6 19.9 -5.9
B2 35.0 48.7 -15.5
O3 -17.4 -161.6 63.1
C4 -3.4 -4.1 0.7
O5 -2.4 0.9 -0.7
C6 1.8 -1.5 1.0
C7 -1.7 -0.1 -0.2
C8 0.5 0.0 0.2
C9 0.0 0.4 -0.2
O10 -0.2 -0.1 0.1
H11 1.5 -1.9 1.0
H12 -31.9 98.8 -43.3
H13 -0.8 0.4 -0.1
H14 -0.9 0.3 -0.1
H15 0.0 0.0 -0.1
H16 0.1 0.3 -0.1
H17 0.0 0.0 0.0
H18 0.0 -0.4 0.1
H19 0.0 0.0 0.1

Positions:
O1 -2.607 2.810 -1.487
B2 -2.561 1.554 -0.973
O3 -3.738 1.005 -0.882
C4 -1.151 0.963 -0.575
O5 -1.361 -0.355 -0.062
C6 -0.261 -1.042 0.316
C7 1.010 -0.628 0.289
C8 2.089 -1.513 0.748
C9 3.376 -0.983 1.200
O10 3.255 -1.583 -0.090
H11 -3.502 3.081 -1.700
H12 -3.495 -0.031 -0.438
H13 -0.659 1.581 0.181
H14 -0.482 0.921 -1.440
H15 -0.526 -2.028 0.674
H16 1.291 0.349 -0.077
H17 1.778 -2.476 1.139
H18 3.532 0.089 1.191
H19 3.967 -1.543 1.914

**CC(=O)O[C@@H](C#N)Cc1ccc(C#N)cc1**

Energy above the relaxed shape: 6.8 kcal/mol

Forces:
C1 0.1 0.5 0.2
C2 0.0 -0.1 -0.7
O3 -0.2 -0.1 0.7
O4 0.2 -0.3 -0.2
C5 -0.2 -0.8 0.5
C6 0.2 0.0 -0.3
N7 -0.1 0.0 0.0
C8 -2.1 -2.6 1.3
C9 21.6 22.6 -24.1
C10 3.9 5.3 -1.8
C11 -0.6 -0.6 1.0
C12 -0.1 -2.9 -7.4
C13 0.6 0.8 -0.5
N14 -0.1 -0.4 -0.2
C15 3.0 -10.2 -38.8
C16 -60.1 -30.5 148.2
H17 0.1 0.0 -0.1
H18 -0.1 0.1 0.0
H19 0.1 -0.2 0.0
H20 -0.1 0.3 -0.3
H21 -0.4 -0.8 -0.6
H22 -0.2 -0.1 -0.2
H23 0.5 0.2 -1.1
H24 0.0 0.0 -0.3
H25 0.7 2.2 3.3
H26 33.1 17.5 -78.7

Positions:
C1 -1.075 -3.862 -2.603
C2 -0.797 -2.890 -1.501
O3 -1.313 -2.876 -0.416
O4 0.151 -1.994 -1.879
C5 0.507 -1.047 -0.867
C6 1.871 -0.603 -1.175
N7 2.930 -0.205 -1.411
C8 -0.468 0.133 -0.851
C9 -0.172 1.062 0.293
C10 -0.684 0.784 1.560
C11 -0.394 1.607 2.637
C12 0.421 2.724 2.450
C13 0.721 3.583 3.559
N14 0.959 4.277 4.455
C15 0.944 3.010 1.188
C16 0.678 2.194 0.040
H17 -1.905 -4.498 -2.319
H18 -1.298 -3.327 -3.523
H19 -0.186 -4.464 -2.779
H20 0.502 -1.541 0.105
H21 -1.468 -0.285 -0.746
H22 -0.404 0.651 -1.806
H23 -1.321 -0.080 1.701
H24 -0.795 1.395 3.618
H25 1.575 3.875 1.052
H26 1.055 2.395 -0.859